# Reaction enthalpies from bond strengths (computed, gas phase, 298.15 K, bond dissociation enthalpies in kJ/mol, ±2 kJ/mol)

CC(O)C=CS + N -> NC(O)C=CS + C
Broken: C-C in CC(O)C=CS 298.2, N-H in N 448.6
Formed: C-N in NC(O)C=CS 301.4, C-H in C 438.0
ΔH = 746.8 - 739.4 = 7.4 kJ/mol

CCC1CC=CC(=O)C1 + N -> NC1CC=CC(=O)C1 + CC
Broken: C-C in CCC1CC=CC(=O)C1 366.2, N-H in N 448.6
Formed: C-N in NC1CC=CC(=O)C1 360.0, C-H in CC 422.8
ΔH = 814.8 - 782.8 = 32.0 kJ/mol